Calculated reaction thermochemistry (gas phase, 298.15 K, ±0.9 kcal/mol)

reaction: type, reaction enthalpy (kcal/mol)
O=C(O)CNS(=O)(=O)CCc1ccc(Cl)cc1 + Cl -> O=C(O)CNS(=O)(=O)CCc1ccccc1 + ClCl: reverse of the chlorination of the aromatic ring, 28.4
CC(=O)O + CNS(=O)(=O)CCc1ccccc1 -> O=C(O)CNS(=O)(=O)CCc1ccccc1 + C: reverse of the exchange of groups with methane, -3.1
O=C(O)CNS(=O)(=O)CCc1ccc([N+](=O)[O-])cc1 + O -> O=C(O)CNS(=O)(=O)CCc1ccccc1 + O[N+](=O)[O-]: reverse of the nitration of the aromatic ring with nitric acid, 31.6
CNS(=O)(=O)CCc1ccccc1 + O=C=O -> O=C(O)CNS(=O)(=O)CCc1ccccc1: reverse of the loss of carbon dioxide, 6.0